Computed enthalpies of homolysis (isolated molecules, 298.15 K, from a machine-learned potential, ±0.5 kcal/mol)

NC(=O)c1cocn1

| bond | radicals formed | enthalpy of homolysis (kcal/mol) |
| --- | --- | --- |
| C-N | [NH2] + O=[C]c1cocn1 | 103.6 |
| C-C | N[C]=O + [c]1cocn1 | 110.2 |
| N-H | [NH]C(=O)c1cocn1 + [H] | 116.0 |
| C-H | NC(=O)c1co[c]n1 + [H] | 119.4 |
| C-H | NC(=O)c1[c]ocn1 + [H] | 123.1 |

CC(C)(C)CS(N)(=O)=O

| bond | radicals formed | enthalpy of homolysis (kcal/mol) |
| --- | --- | --- |
| C-S | [CH2]C(C)(C)C + N[S](=O)=O | 74.3 |
| N-S | CC(C)(C)C[S](=O)=O + [NH2] | 76.7 |
| C-C | [CH3] + C[C](C)CS(N)(=O)=O | 83.9 |
| C-C | C[C](C)C + [CH2]S(N)(=O)=O | 88.4 |
| C-H | CC(C)(C)[CH]S(N)(=O)=O + [H] | 99.8 |
| C-H | [CH2]C(C)(C)CS(N)(=O)=O + [H] | 102.7 |
| N-H | CC(C)(C)CS([NH])(=O)=O + [H] | 105.8 |

C#CC1CC(CC)CO1

| bond | radicals formed | enthalpy of homolysis (kcal/mol) |
| --- | --- | --- |
| C-H | C#C[C]1CC(CC)CO1 + [H] | 82.1 |
| C-C | C#CC1C[CH]CO1 + [CH2]C | 86.9 |
| C-C | C#CC1CC([CH2])CO1 + [CH3] | 89.4 |
| C-H | C#CC1CC(CC)[CH]O1 + [H] | 94.1 |
| C-H | C#CC1C[C](CC)CO1 + [H] | 96.7 |
| C-H | C#CC1CC([CH]C)CO1 + [H] | 98.7 |
| C-H | C#CC1[CH]C(CC)CO1 + [H] | 99.5 |
| C-H | C#CC1CC(C[CH2])CO1 + [H] | 101.6 |
| C-C | [C]#C + CCC1C[CH]OC1 | 117.7 |
| C-H | [C]#CC1CC(CC)CO1 + [H] | 132.6 |